# Computed tautomeric equilibria (gas phase, 298.15 K, from a machine-learned potential, ±0.5 kcal/mol)

tautomer A          tautomer B          ΔH (A to B) (kcal/mol)  ΔG (A to B) (kcal/mol)
C=CCC1C=CC=CC1=O    C=CCC1=CC=CCC1=O    -2.5                    -2.9
C=CCC1C=CC=CC1=O    C=CCc1ccccc1O       -20.4                   -19.5
COC(=O)CCCc1ccccc1  COC(O)=CCCc1ccccc1  25.7                    25.5